Geometry and vibrations of CCO/C=C/c1c(Cc2nnc[nH]2)cc(NC)c([N+](=O)[O-])c1O, C14H17N5O4, calculated (gas phase, Å, at the energy minimum)

Harmonic vibrations (cm^-1): 22, 31, 38, 42, 56, 58, 82, 92, 104, 112, 173, 180, 188, 207, 229, 244, 256, 272, 293, 305, 312, 328, 374, 397, 418, 432, 444, 460, 490, 524, 543, 580, 600, 651, 655, 671, 681, 705, 709, 741, 790, 796, 818, 827, 836, 840, 852, 855, 879, 950, 966, 967, 978, 1027, 1032, 1049, 1051, 1070, 1110, 1144, 1152, 1157, 1186, 1188, 1199, 1217, 1221, 1238, 1271, 1279, 1313, 1316, 1335, 1357, 1369, 1377, 1383, 1395, 1406, 1437, 1442, 1444, 1462, 1486, 1494, 1497, 1499, 1509, 1528, 1529, 1532, 1560, 1583, 1586, 1627, 1667, 1681, 3018, 3020, 3053, 3056, 3069, 3076, 3101, 3135, 3138, 3151, 3216, 3217, 3263, 3278, 3391, 3635, 3657
Zero-point energy: 198.6 kcal/mol
Entropy at 298.15 K (vibrations below 60 cm^-1 counted as 60): 645.0 J/(mol K)
Rotational constants (GHz): 0.400, 0.166, 0.128

40
C14H17N5O4
H -1.699 3.181 4.948
C -1.686 0.718 1.907
O -2.592 -2.082 -4.018
H 1.756 -0.435 -2.678
H 1.110 -2.063 -5.740
H 1.736 1.815 -0.157
H 1.956 -2.112 -4.191
H 1.583 -0.555 -4.950
C 2.390 -1.330 2.564
C 2.184 0.121 0.979
H 0.113 1.495 1.234
O -2.892 -0.332 -0.368
C -0.721 0.859 0.981
H -3.544 -0.754 -0.967
C -0.292 -1.012 -2.921
C -0.790 2.587 4.886
C -0.623 0.205 -0.327
H 0.341 1.497 3.404
H 1.558 -1.882 0.679
H -0.871 -1.968 -4.596
C 1.214 -1.569 -4.779
H 2.700 0.631 -1.015
N 1.993 -1.195 1.268
C 0.777 -0.432 -2.226
H 0.053 3.203 5.197
N 2.810 -0.189 3.035
H -0.486 2.932 2.778
O -3.819 -1.506 -2.356
H -2.562 0.109 1.766
O -1.697 1.299 3.123
H -0.876 1.747 5.572
C -0.569 2.097 3.478
C -1.565 -0.979 -2.275
C 1.855 0.746 -0.336
N -0.076 -1.564 -4.136
N 2.674 0.742 2.018
H 2.355 -2.258 3.106
C -1.713 -0.375 -0.990
C 0.622 0.160 -0.983
N -2.706 -1.549 -2.914